Geometry and vibrations of CN(/C=C\CCl)C[N+](=O)[O-], C5H9ClN2O2, calculated (gas phase, Å, at the energy minimum):

19
C5H9ClN2O2
C 1.1309 -0.0762 0.7306
H -2.1642 -0.4997 0.5447
H 0.0486 -2.6867 0.0766
H 1.8407 -0.6370 1.3250
O -0.4999 -1.0242 -1.9141
N -0.1164 -0.6778 0.7316
H -1.2477 0.9888 0.2256
H -1.1588 -2.3738 1.3390
H 2.5834 1.3388 0.4508
H 0.5573 -2.3661 1.7469
Cl -0.0509 3.2829 0.1783
C 1.5743 1.0659 0.1771
H 1.5932 2.5660 -1.3257
C 0.8775 2.0130 -0.7278
C -0.1668 -2.1094 0.9771
C -1.2405 -0.0937 0.1392
O -2.3546 0.1086 -1.9071
H 0.1641 1.5486 -1.3982
N -1.3702 -0.3680 -1.3697

Harmonic vibrations (cm^-1): 30, 48, 81, 98, 149, 161, 211, 268, 328, 356, 421, 489, 515, 579, 669, 678, 690, 775, 876, 890, 936, 967, 1009, 1068, 1123, 1151, 1192, 1231, 1280, 1300, 1342, 1352, 1402, 1431, 1455, 1475, 1491, 1498, 1518, 1536, 1619, 1706, 3033, 3096, 3106, 3121, 3135, 3166, 3172, 3179, 3198
Zero-point energy: 392.4 kJ/mol
Entropy at 298.15 K (vibrations below 60 cm^-1 counted as 60): 436.0 J/(mol K)
Rotational constants (GHz): 1.443, 0.833, 0.638